Reaction thermochemistry (calculated, isolated molecules, 298.15 K, machine-learned potential, ±4 kJ/mol)

| reaction | reaction enthalpy (kJ/mol) |
| --- | --- |
| C=Cc1ccc2ccc(OC(C)=O)cc2n1 + O[N+](=O)[O-] -> C=Cc1ccc2cc([N+](=O)[O-])c(OC(C)=O)cc2n1 + O | -110 |
| C=Cc1ccc2ccc(OC(C)=O)cc2n1 + BrBr -> CC(=O)Oc1ccc2ccc(C(Br)CBr)nc2c1 | -113 |